## Reaction enthalpies from bond strengths (computed, gas phase, 298.15 K, bond dissociation enthalpies in kcal/mol, machine-learned potential, ±0.4 kcal/mol)

O=[N+]([O-])CC#CCO + hydrogen chloride (Cl) → OCCl + C#CC[N+](=O)[O-]: ΔH 6.6 kcal/mol
  broken: C-C in O=[N+]([O-])CC#CCO 121.2, Cl-H in hydrogen chloride (Cl) 103.0
  formed: C-Cl in OCCl 83.2, C-H in C#CC[N+](=O)[O-] 134.4

OCC#CCC(F)(F)F + hydrogen ([H][H]) → hydroxymethylacetylene (C#CCO) + CC(F)(F)F: ΔH -9.7 kcal/mol
  broken: C-C in OCC#CCC(F)(F)F 125.6, H-H in hydrogen ([H][H]) 104.1
  formed: C-H in hydroxymethylacetylene (C#CCO) 133.3, C-H in CC(F)(F)F 106.1

OCC#CCl + hydrogen ([H][H]) → CC#CCl + water (O): ΔH -25.3 kcal/mol
  broken: C-O in OCC#CCl 80.3, H-H in hydrogen ([H][H]) 104.1
  formed: C-H in CC#CCl 91.1, O-H in water (O) 118.6

C#CC#[N+][O-] + chlorine (ClCl) → chloroacetylene (C#CCl) + [O-][N+]#CCl: ΔH 4.4 kcal/mol
  broken: C-C in C#CC#[N+][O-] 130.9, Cl-Cl in chlorine (ClCl) 57.8
  formed: C-Cl in chloroacetylene (C#CCl) 109.6, C-Cl in [O-][N+]#CCl 74.7

C#[N+][O-] + methane (C) → CC#[N+][O-] + hydrogen ([H][H]): ΔH 7.9 kcal/mol
  broken: C-H in C#[N+][O-] 104.7, C-H in methane (C) 104.7
  formed: C-C in CC#[N+][O-] 97.4, H-H in hydrogen ([H][H]) 104.1

C=CC#[N+][O-] + hydrogen ([H][H]) → ethylene (C=C) + C#[N+][O-]: ΔH -2.4 kcal/mol
  broken: C-C in C=CC#[N+][O-] 108.7, H-H in hydrogen ([H][H]) 104.1
  formed: C-H in ethylene (C=C) 110.5, C-H in C#[N+][O-] 104.7